Calculated reaction enthalpies from bond strengths (isolated molecules, 298.15 K, bond dissociation enthalpies in kcal/mol, machine-learned potential, ±0.5 kcal/mol)

NC(=O)CC(=O)CCO + OO → NC(=O)CC(=O)O + OCCO; broken C-C in NC(=O)CC(=O)CCO 87.7, O-O in OO 50.1; formed C-O in NC(=O)CC(=O)O 110.2, C-O in OCCO 95.7; ΔH 137.8 - 205.9 = -68.1 kcal/mol